Tautomers (calculated, isolated molecules, 298.15 K, ±0.6 kcal/mol)

| tautomer A | tautomer B | ΔH (A to B) (kcal/mol) | ΔG (A to B) (kcal/mol) | B at equilibrium (%) |
| --- | --- | --- | --- | --- |
| O=C(Cc1ccccc1)NCC(F)(F)F | OC(Cc1ccccc1)=NCC(F)(F)F | 14.1 | 14.7 | <1 |
| O=C(Cc1ccccc1)NCC(F)(F)F | OC(=Cc1ccccc1)NCC(F)(F)F | 22.6 | 23.1 | <1 |
| O=C(Cc1ccccc1)NCC1CC1 | OC(Cc1ccccc1)=NCC1CC1 | 13.9 | 14.7 | <1 |
| O=C(Cc1ccccc1)NCC1CC1 | OC(=Cc1ccccc1)NCC1CC1 | 21.6 | 21.9 | <1 |